# Isomers of C3H7BN6O4, computed (isolated molecules, 298.15 K, machine-learned potential, ±0.2 kcal/mol)

| isomer | ΔH relative to the lowest isomer listed (kcal/mol) |
| --- | --- |
| C/C(=N/OB(O)O)N(N)c1nnon1 | 0.9 |
| C/C(=N\OB(O)O)N(N)c1nnon1 | 0.0 |